Computed enthalpies of isomers (gas phase, 298.15 K)

**C12H21NO (±0.2 kcal/mol)**

| isomer | enthalpy above the lowest of these (kcal/mol) |
| --- | --- |
| C=C[C@H]1C[C@H]2[C@@H]1NCO[C@@H]2C(C)(C)C | 0.0 |
| C=C[C@H]1C[C@H]2[C@@H]1NCO[C@H]2C(C)(C)C | 1.9 |
| C=C[C@H]1C[C@@H]2[C@H]1NCO[C@H]2C(C)(C)C | 3.9 |
| C=C[C@H]1C[C@H]2[C@H]1NCO[C@@H]2C(C)(C)C | 12.7 |

**C7H14N2O2Si (±0.5 kcal/mol)**

| isomer | enthalpy above the lowest of these (kcal/mol) |
| --- | --- |
| C[Si](C)(C)N[C@H](CC#N)C(=O)O | 0.0 |
| C[Si](C)(C)CC(=O)/N=C/C(N)=O | 14.4 |
| C[Si](C)(C)[C@H](NCC#N)C(=O)O | 22.4 |

**C11H14 (±0.5 kcal/mol)**

| isomer | enthalpy above the lowest of these (kcal/mol) |
| --- | --- |
| C=C[C@H](C)Cc1ccccc1 | 0.0 |
| C#CC/C=C/C(=C)C1CCC1 | 70.2 |

**C6H12O2 (±0.4 kcal/mol)**

| isomer | enthalpy above the lowest of these (kcal/mol) |
| --- | --- |
| CC(C)(C)CC(=O)O | 0.0 |
| CC(C)/C=C\OCO | 40.5 |

**C19H26N2O2S (±1 kcal/mol)**

| isomer | enthalpy above the lowest of these (kcal/mol) |
| --- | --- |
| CC(C)c1cc(S(N)(=O)=O)c(CNC2CCCC2)c2ccccc12 | 0.0 |
| CC(C)C1(NS(=O)(=O)c2cccc3cccnc23)CCCCCC1 | 1.8 |
| CN[C@H]1CCC[C@H]2C[C@H](C(=O)OC)C[C@]21/N=C/c1ccccc1S | 2.9 |
| CC(=O)N[C@]1(/C=N/c2ccccc2)OC[C@H]2C[C@H](C(C)C)C[C@H]2S1 | 4.2 |
| CNc1ccccc1C(=O)O[C@H]1[C@H]2C[C@H]2C[C@@H]1N[C@@H]1CCCCS1 | 10.2 |
| CCO[C@@]1(NC(=O)c2ccccc2)C[C@@H](/C=N/[C@H]2CCCSC2)C1 | 18.7 |
| C[C@H](NCc1ccccc1)c1cc(CN(C)C)ccc1S(C)(=O)=O | 23.6 |
| COc1ccnc2cccc(N(C)[C@]3(SC)CC[C@@H](CCO)C3)c12 | 26.3 |
| CO[C@H]1C[C@@H](NO)C[C@@](Sc2ccc3ncccc3c2)(C(C)C)C1 | 38.1 |

**C10H11ClO2 (±0.2 kcal/mol)**

| isomer | enthalpy above the lowest of these (kcal/mol) |
| --- | --- |
| OCC[C@H]1O[C@@H]1c1ccc(Cl)cc1 | 0.0 |
| OCC[C@H]1O[C@H]1c1ccc(Cl)cc1 | 0.5 |

**C7H10O5 (±0.2 kcal/mol)**

| isomer | enthalpy above the lowest of these (kcal/mol) |
| --- | --- |
| CO[C@H]1C[C@H](OC(C)=O)OC1=O | 0.0 |
| CO[C@H]1C[C@@H](OC(C)=O)OC1=O | 1.1 |

**C10H16N6 (±0.3 kcal/mol)**

| isomer | enthalpy above the lowest of these (kcal/mol) |
| --- | --- |
| C#C[C@H]1[C@H](N)NCN1Cn1ccc(NC)n1 | 0.0 |
| C#C[C@H]1[C@@H](N)NCN1Cn1ccc(NC)n1 | 1.5 |